# Reaction enthalpies from bond strengths (computed, gas phase, 298.15 K, bond dissociation enthalpies in kJ/mol, ±2 kJ/mol)

O=C(CC(F)F)SCCCl + O (water) -> O=C(CC(F)F)SCCO + Cl (hydrogen chloride)
Broken: C-Cl in O=C(CC(F)F)SCCCl 350.0, O-H in O (water) 496.4
Formed: C-O in O=C(CC(F)F)SCCO 393.5, Cl-H in Cl (hydrogen chloride) 431.1
ΔH = 846.4 - 824.6 = 21.8 kJ/mol